## Electron affinities of radicals, computed (isolated molecules, 298.15 K, machine-learned potential, ±2 kJ/mol)

radical	anion	electron affinity (kJ/mol)
CO[C](N)C(=O)NCN	CO[C-](N)C(=O)NCN	99
COC([NH])C(=O)NCN	COC([NH-])C(=O)NCN	184
COC(N)C(=O)[N]CN	COC(N)C(=O)[N-]CN	298
COC(N)C(=O)NC[NH]	COC(N)C(=O)NC[NH-]	142
[NH]c1ccc(C(O)C=CC(=O)C2CC2)cc1	[NH-]c1ccc(C(O)C=CC(=O)C2CC2)cc1	201
Nc1ccc(C([O])C=CC(=O)C2CC2)cc1	Nc1ccc(C([O-])C=CC(=O)C2CC2)cc1	257
Nc1ccc(C(O)C=CC(=O)[C]2CC2)cc1	Nc1ccc(C(O)C=CC(=O)[C-]2CC2)cc1	233
[C]#Cc1ccc(C=C)[nH]1	[C-]#Cc1ccc(C=C)[nH]1	276
C#CC1=CC=C(C=C)[N]1	C#Cc1ccc(C=C)[n-]1	235